**Bond dissociation enthalpy by substituent, computed (gas phase, 298.15 K, ±0.5 kcal/mol)**

substituent: molecule; product; bond dissociation enthalpy (kcal/mol)
- methoxy: CCc1cccc(OC)n1; CCc1[c]ccc(OC)n1 + [H]; 114.2
- dimethylamino: CCc1cccc(N(C)C)n1; CCc1[c]ccc(N(C)C)n1 + [H]; 114.2
- trifluoromethyl: CCc1cccc(C(F)(F)F)n1; CCc1[c]ccc(C(F)(F)F)n1 + [H]; 113.4
- phenyl: CCc1cccc(-c2ccccc2)n1; CCc1[c]ccc(-c2ccccc2)n1 + [H]; 113.2
- bromo: CCc1cccc(Br)n1; CCc1[c]ccc(Br)n1 + [H]; 113.7